## Calculated reaction enthalpies from bond strengths (gas phase, 298.15 K, bond dissociation enthalpies in kJ/mol, ±2 kJ/mol)

Oc1cc(Oc2ccccc2)ccn1 + Cl -> Oc1cc(Oc2ccc(Cl)cc2)ccn1 + [H][H]; broken C-H in Oc1cc(Oc2ccccc2)ccn1 474.7, Cl-H in Cl 431.1; formed C-Cl in Oc1cc(Oc2ccc(Cl)cc2)ccn1 405.3, H-H in [H][H] 435.4; ΔH 905.8 - 840.7 = 65.1 kJ/mol

Oc1cc(S)ccn1 + Br -> Sc1ccnc(Br)c1 + O; broken C-O in Oc1cc(S)ccn1 481.6, Br-H in Br 364.7; formed C-Br in Sc1ccnc(Br)c1 323.8, O-H in O 496.4; ΔH 846.3 - 820.2 = 26.1 kJ/mol

C#CCCP[Si](C)(C)C + S -> C#CCS + CP[Si](C)(C)C; broken C-C in C#CCCP[Si](C)(C)C 300.9, S-H in S 380.5; formed C-S in C#CCS 257.2, C-H in CP[Si](C)(C)C 400.3; ΔH 681.4 - 657.5 = 23.9 kJ/mol

C#CCPCCl + N -> NCCl + C#CCP; broken C-P in C#CCPCCl 297.5, N-H in N 448.6; formed C-N in NCCl 372.5, P-H in C#CCP 342.6; ΔH 746.1 - 715.1 = 31.0 kJ/mol